Isomers (computed, isolated molecules, 298.15 K, from a machine-learned potential, ±0.012 eV)

C11H19NO3:

isomer                               enthalpy above the lowest of these (eV)
COC(=O)[C@@H]1CCCC[C@@H](/C=N/O)CC1  0.000
COC(=O)[C@@H]1CCCC[C@@H](/C=N\O)CC1  0.018
COC(=O)[C@@H]1CCCC[C@H](/C=N/O)CC1   0.032
COC(=O)[C@@H]1CCCC[C@H](/C=N\O)CC1   0.053

C13H24N6O:

isomer                                               enthalpy above the lowest of these (eV)
CCN(C(=O)N[C@@H]1C[C@@H](NC)CN1)[C@H](N)c1cc[nH]c1   0.000
CCN(C(=O)N[C@@H]1C[C@H](NC)CN1)[C@H](N)c1cc[nH]c1    0.001
CCN(C(=O)N[C@@H]1C[C@@H](NC)CN1)[C@@H](N)c1cc[nH]c1  0.002
CCN(C(=O)N[C@@H]1C[C@H](NC)CN1)[C@@H](N)c1cc[nH]c1   0.004